**Conformers (computed, isolated molecules, atoms numbered as in the SMILES, hydrogens last, ±0.1 kcal/mol)**

CCOC1CNCNC1:

conformer	shape	relative energy (kcal/mol)
1	C1-C2-O3-C4 176°; C2-O3-C4-C5 -166°; O3 on C4 equatorial	0.00
2	C1-C2-O3-C4 83°; C2-O3-C4-C5 85°; O3 on C4 equatorial	1.09
3	C1-C2-O3-C4 -171°; C2-O3-C4-C5 72°; O3 on C4 equatorial	2.66
4	C1-C2-O3-C4 -178°; C2-O3-C4-C5 -79°; O3 on C4 equatorial	2.87

CCO[C@@H]1CNCS[C@H](CCc2cnncn2)C1:

conformer	shape	relative energy (kcal/mol)
1	C1-C2-O3-C4 167°; C2-O3-C4-C5 -171°; S8-C9-C10-C11 -55°; C9-C10-C11-C12 -69°; C10-C11-C12-C13 123°	0.00
2	C1-C2-O3-C4 83°; C2-O3-C4-C5 -146°; S8-C9-C10-C11 58°; C9-C10-C11-C12 51°; C10-C11-C12-C13 -112°	0.24
3	C1-C2-O3-C4 -171°; C2-O3-C4-C5 -58°; S8-C9-C10-C11 -70°; C9-C10-C11-C12 176°; C10-C11-C12-C13 110°	0.53
4	C1-C2-O3-C4 170°; C2-O3-C4-C5 -166°; S8-C9-C10-C11 68°; C9-C10-C11-C12 179°; C10-C11-C12-C13 98°	0.58
5	C1-C2-O3-C4 177°; C2-O3-C4-C5 -86°; S8-C9-C10-C11 66°; C9-C10-C11-C12 176°; C10-C11-C12-C13 95°	0.66

CCO[C@@H]1CNc2cc(NS(=O)(=O)[C@@H]3COc4n[nH]nc43)ccc21:

conformer	shape	relative energy (kcal/mol)
1	C1-C2-O3-C4 177°; C2-O3-C4-C5 -81°; C8-C9-N10-S11 -30°; C9-N10-S11-O12 53°; N10-S11-C14-C15 146°; hydrogen bond N19-H···O3 1.96 Å	0.00
2	C1-C2-O3-C4 173°; C2-O3-C4-C5 -177°; C8-C9-N10-S11 -118°; C9-N10-S11-O12 171°; N10-S11-C14-C15 175°	2.08
3	C1-C2-O3-C4 106°; C2-O3-C4-C5 61°; C8-C9-N10-S11 115°; C9-N10-S11-O12 -169°; N10-S11-C14-C15 81°	2.37
4	C1-C2-O3-C4 -82°; C2-O3-C4-C5 -80°; C8-C9-N10-S11 65°; C9-N10-S11-O12 172°; N10-S11-C14-C15 175°	2.72
5	C1-C2-O3-C4 -176°; C2-O3-C4-C5 -73°; C8-C9-N10-S11 121°; C9-N10-S11-O12 -173°; N10-S11-C14-C15 77°	2.75